Bond lengths and angles, calculated (gas phase, atoms numbered as in the SMILES, hydrogens last)

**O=C1N[C@H](S)[C@@H]1C(F)(F)F**

bond: length (Å)
O1=C2: 1.196
C2-N3: 1.368
N3-C4: 1.456
C4-S5: 1.798
C4-C6: 1.560
C6-C7: 1.503
C7-F8: 1.332
C7-F9: 1.334
C7-F10: 1.340
C6-C2: 1.548
N3-H11: 1.007
C4-H12: 1.089
S5-H13: 1.337
C6-H14: 1.087

angle: value (degrees)
O1-C2-N3: 133.7
O1-C2-C6: 135.5
N3-C2-C6: 90.8
C2-N3-C4: 96.6
N3-C4-S5: 117.2
N3-C4-C6: 87.2
S5-C4-C6: 123.5
C4-C6-C7: 120.2
C4-C6-C2: 85.4
C7-C6-C2: 115.4
C6-C7-F8: 110.1
C6-C7-F9: 111.8
C6-C7-F10: 112.2
F8-C7-F9: 107.7

**O=N[C@H](CO)c1ccc(F)cc1**

bond: length (Å)
O1=N2: 1.208
N2-C3: 1.505
C3-C4: 1.519
C4-O5: 1.412
C3-C6: 1.505
C6:C7: 1.396
C7:C8: 1.389
C8:C9: 1.383
C9-F10: 1.341
C9:C11: 1.383
C11:C12: 1.390
C12:C6: 1.393
C3-H13: 1.092
C4-H14: 1.092
C4-H15: 1.089
O5-H16: 0.959
C7-H17: 1.082
C8-H18: 1.079
C11-H19: 1.080
C12-H20: 1.082

angle: value (degrees)
O1-N2-C3: 114.0
N2-C3-C4: 113.8
N2-C3-C6: 106.4
C4-C3-C6: 112.9
C3-C4-O5: 112.5
C3-C6-C7: 120.0
C3-C6-C12: 120.9
C7-C6-C12: 119.1
C6-C7-C8: 120.8
C7-C8-C9: 118.4
C8-C9-F10: 118.8
C8-C9-C11: 122.4
F10-C9-C11: 118.8
C9-C11-C12: 118.4